Geometry and vibrations of CC/C(C)=C/Cl, C5H9Cl, calculated (isolated molecules, Å, at the energy minimum):

Frequencies (harmonic, cm-1): 41, 99, 176, 211, 261, 320, 362, 456, 542, 779, 794, 820, 854, 980, 1024, 1046, 1102, 1124, 1216, 1288, 1346, 1363, 1413, 1421, 1485, 1491, 1499, 1510, 1515, 1692, 3031, 3038, 3043, 3080, 3097, 3121, 3124, 3151, 3213
Zero-point energy: 3.479 eV
Entropy at 298.15 K (vibrations below 60 cm^-1 counted as 60): 363.2 J/(mol K)
Rotational constants (GHz): 6.279, 1.379, 1.233

15
C5H9Cl
C 1.04 -1.50 -0.42
C 0.88 0.01 -0.63
C -0.38 0.55 -0.01
C -0.47 0.57 1.48
C -1.35 0.98 -0.82
Cl -2.87 1.61 -0.28
H 1.07 -1.75 0.64
H 1.96 -1.85 -0.88
H 0.20 -2.03 -0.87
H 0.88 0.23 -1.70
H 1.74 0.53 -0.19
H -1.38 1.04 1.83
H -0.43 -0.45 1.88
H 0.39 1.11 1.89
H -1.26 0.97 -1.90